**Proton affinities, computed (isolated molecules, 298.15 K, from a machine-learned potential, ±0.5 kcal/mol)**

O=CCC(O)CC=O:

ion formed,atom,proton affinity (kcal/mol)
O=CCC(O)CC=[OH+],O,204.8
O=CCC([OH2+])CC=O,O,204.5

NC1COC(CO)C1:

ion formed,atom,proton affinity (kcal/mol)
[NH3+]C1COC(CO)C1,N,229.0
NC1C[OH+]C(CO)C1,O,206.2

CCN=CCC#N:

ion formed,atom,proton affinity (kcal/mol)
CC[NH+]=CCC#N,N,215.8
CCN=CCC#[NH+],N,193.1